Computed enthalpies of isomers of C13H16ClNOS (gas phase, 298.15 K, machine-learned potential, ±1.1 kJ/mol)

{"isomer": "O=C(Cn1ccc(Cl)c1)[C@@]12CCC[C@H]1SCC2", "enthalpy_above_the_lowest_of_these_kj_per_mol": 48}
{"isomer": "O=C(Cn1ccc(Cl)c1)[C@@]12CCC[C@@H]1SCC2", "enthalpy_above_the_lowest_of_these_kj_per_mol": 0}